Bond lengths and angles (calculated, isolated molecules, atoms numbered as in the SMILES, hydrogens last)

O=C(Nc1ccccc1)[C@@H]1CCCC[C@@H]2C[C@H]3SCNC[C@H]3C[C@H]21:

bond: length (Å)
O1=C2: 1.218
C2-N3: 1.369
N3-C4: 1.406
C4:C5: 1.395
C5:C6: 1.392
C6:C7: 1.389
C7:C8: 1.391
C8:C9: 1.386
C2-C10: 1.525
C10-C11: 1.532
C11-C12: 1.526
C12-C13: 1.526
C13-C14: 1.525
C14-C15: 1.532
C15-C16: 1.533
C16-C17: 1.519
C17-S18: 1.822
S18-C19: 1.832
C19-N20: 1.437
N20-C21: 1.458
C21-C22: 1.532
C22-C23: 1.521
C23-C24: 1.536
C9:C4: 1.398
C24-C10: 1.553
C24-C15: 1.542
C22-C17: 1.526
N3-H25: 1.005
C5-H26: 1.076
C6-H27: 1.081
C7-H28: 1.080
C8-H29: 1.081
C9-H30: 1.083
C10-H31: 1.095
C11-H32: 1.090
C11-H33: 1.094
C12-H34: 1.093
C12-H35: 1.091
C13-H36: 1.094
C13-H37: 1.091
C14-H38: 1.093
C14-H39: 1.096
C15-H40: 1.097
C16-H41: 1.093
C16-H42: 1.096
C17-H43: 1.094
C19-H44: 1.087
C19-H45: 1.091
N20-H46: 1.012
C21-H47: 1.090
C21-H48: 1.094
C22-H49: 1.098
C23-H50: 1.094
C23-H51: 1.091
C24-H52: 1.097

angle: value (degrees)
O1-C2-N3: 123.6
O1-C2-C10: 122.1
N3-C2-C10: 114.3
C2-N3-C4: 128.8
N3-C4-C5: 123.4
N3-C4-C9: 116.9
C5-C4-C9: 119.7
C4-C5-C6: 119.1
C5-C6-C7: 121.4
C6-C7-C8: 119.2
C7-C8-C9: 120.1
C8-C9-C4: 120.5
C2-C10-C11: 106.6
C2-C10-C24: 111.3

O=C(Nc1ccccc1)[C@@H]1CCCCC[C@@]2(S)SCS[C@@H]12:

bond: length (Å)
O1=C2: 1.214
C2-N3: 1.368
N3-C4: 1.404
C4:C5: 1.399
C5:C6: 1.387
C6:C7: 1.391
C7:C8: 1.389
C8:C9: 1.392
C2-C10: 1.530
C10-C11: 1.527
C11-C12: 1.527
C12-C13: 1.532
C13-C14: 1.534
C14-C15: 1.530
C15-C16: 1.538
C16-S17: 1.833
C16-S18: 1.821
S18-C19: 1.801
C19-S20: 1.820
S20-C21: 1.822
C9:C4: 1.395
C21-C10: 1.555
C21-C16: 1.542
N3-H22: 1.010
C5-H23: 1.084
C6-H24: 1.081
C7-H25: 1.080
C8-H26: 1.081
C9-H27: 1.076
C10-H28: 1.091
C11-H29: 1.091
C11-H30: 1.092
C12-H31: 1.091
C12-H32: 1.094
C13-H33: 1.095
C13-H34: 1.091
C14-H35: 1.091
C14-H36: 1.093
C15-H37: 1.090
C15-H38: 1.093
S17-H39: 1.340
C19-H40: 1.087
C19-H41: 1.089
C21-H42: 1.090

angle: value (degrees)
O1-C2-N3: 124.6
O1-C2-C10: 122.6
N3-C2-C10: 112.7
C2-N3-C4: 127.8
N3-C4-C5: 116.7
N3-C4-C9: 123.6
C5-C4-C9: 119.7
C4-C5-C6: 120.5
C5-C6-C7: 120.1
C6-C7-C8: 119.2
C7-C8-C9: 121.4
C8-C9-C4: 119.1
C2-C10-C11: 109.3
C2-C10-C21: 112.4

O=C(Nc1ccccc1)[C@@H]1CCCCC[C@]2(S)SCS[C@H]12:

bond: length (Å)
O1=C2: 1.217
C2-N3: 1.365
N3-C4: 1.405
C4:C5: 1.396
C5:C6: 1.392
C6:C7: 1.389
C7:C8: 1.391
C8:C9: 1.387
C2-C10: 1.536
C10-C11: 1.537
C11-C12: 1.527
C12-C13: 1.538
C13-C14: 1.530
C14-C15: 1.541
C15-C16: 1.536
C16-S17: 1.831
C16-S18: 1.823
S18-C19: 1.794
C19-S20: 1.825
S20-C21: 1.831
C9:C4: 1.399
C21-C10: 1.553
C21-C16: 1.543
N3-H22: 1.009
C5-H23: 1.076
C6-H24: 1.081
C7-H25: 1.080
C8-H26: 1.081
C9-H27: 1.084
C10-H28: 1.094
C11-H29: 1.086
C11-H30: 1.092
C12-H31: 1.094
C12-H32: 1.092
C13-H33: 1.092
C13-H34: 1.089
C14-H35: 1.091
C14-H36: 1.093
C15-H37: 1.092
C15-H38: 1.088
S17-H39: 1.340
C19-H40: 1.089
C19-H41: 1.088
C21-H42: 1.087

angle: value (degrees)
O1-C2-N3: 124.1
O1-C2-C10: 122.4
N3-C2-C10: 113.5
C2-N3-C4: 128.0
N3-C4-C5: 123.7
N3-C4-C9: 116.6
C5-C4-C9: 119.7
C4-C5-C6: 119.1
C5-C6-C7: 121.4
C6-C7-C8: 119.2
C7-C8-C9: 120.1
C8-C9-C4: 120.5
C2-C10-C11: 108.7
C2-C10-C21: 114.5

O=C(Nc1ccccc1)[C@@H]1CCCN1:

bond: length (Å)
O1=C2: 1.219
C2-N3: 1.355
N3-C4: 1.401
C4:C5: 1.397
C5:C6: 1.386
C6:C7: 1.391
C7:C8: 1.389
C8:C9: 1.392
C2-C10: 1.534
C10-C11: 1.532
C11-C12: 1.525
C12-C13: 1.524
C13-N14: 1.478
C9:C4: 1.395
N14-C10: 1.474
N3-H15: 1.013
C5-H16: 1.083
C6-H17: 1.081
C7-H18: 1.080
C8-H19: 1.081
C9-H20: 1.077
C10-H21: 1.090
C11-H22: 1.091
C11-H23: 1.086
C12-H24: 1.088
C12-H25: 1.091
C13-H26: 1.093
C13-H27: 1.089
N14-H28: 1.008

angle: value (degrees)
O1-C2-N3: 126.1
O1-C2-C10: 120.3
N3-C2-C10: 113.6
C2-N3-C4: 129.1
N3-C4-C5: 117.1
N3-C4-C9: 123.2
C5-C4-C9: 119.8
C4-C5-C6: 120.4
C5-C6-C7: 120.2
C6-C7-C8: 119.2
C7-C8-C9: 121.3
C8-C9-C4: 119.1
C2-C10-C11: 110.0
C2-C10-N14: 112.7

O=C(Nc1ccccc1)[C@@H]1CCCS1:

bond: length (Å)
O1=C2: 1.219
C2-N3: 1.355
N3-C4: 1.405
C4:C5: 1.397
C5:C6: 1.386
C6:C7: 1.391
C7:C8: 1.389
C8:C9: 1.392
C2-C10: 1.535
C10-C11: 1.529
C11-C12: 1.522
C12-C13: 1.525
C13-S14: 1.830
C9:C4: 1.395
S14-C10: 1.822
N3-H15: 1.010
C5-H16: 1.083
C6-H17: 1.081
C7-H18: 1.080
C8-H19: 1.081
C9-H20: 1.076
C10-H21: 1.089
C11-H22: 1.090
C11-H23: 1.088
C12-H24: 1.089
C12-H25: 1.092
C13-H26: 1.087
C13-H27: 1.088

angle: value (degrees)
O1-C2-N3: 125.3
O1-C2-C10: 118.6
N3-C2-C10: 116.1
C2-N3-C4: 128.7
N3-C4-C5: 116.7
N3-C4-C9: 123.5
C5-C4-C9: 119.9
C4-C5-C6: 120.4
C5-C6-C7: 120.1
C6-C7-C8: 119.3
C7-C8-C9: 121.3
C8-C9-C4: 119.1
C2-C10-C11: 110.0
C2-C10-S14: 116.7

O=C(Nc1ccccc1)[C@@H]1CCCSC1:

bond: length (Å)
O1=C2: 1.217
C2-N3: 1.368
N3-C4: 1.407
C4:C5: 1.397
C5:C6: 1.386
C6:C7: 1.391
C7:C8: 1.389
C8:C9: 1.392
C2-C10: 1.520
C10-C11: 1.530
C11-C12: 1.525
C12-C13: 1.521
C13-S14: 1.806
S14-C15: 1.803
C9:C4: 1.395
C15-C10: 1.530
N3-H16: 1.005
C5-H17: 1.083
C6-H18: 1.081
C7-H19: 1.080
C8-H20: 1.081
C9-H21: 1.076
C10-H22: 1.094
C11-H23: 1.092
C11-H24: 1.092
C12-H25: 1.092
C12-H26: 1.092
C13-H27: 1.092
C13-H28: 1.089
C15-H29: 1.091
C15-H30: 1.090

angle: value (degrees)
O1-C2-N3: 124.2
O1-C2-C10: 121.5
N3-C2-C10: 114.3
C2-N3-C4: 128.9
N3-C4-C5: 116.8
N3-C4-C9: 123.4
C5-C4-C9: 119.8
C4-C5-C6: 120.5
C5-C6-C7: 120.1
C6-C7-C8: 119.2
C7-C8-C9: 121.4
C8-C9-C4: 119.1
C2-C10-C11: 109.3
C2-C10-C15: 108.1